**Calculated electron affinities of radicals (isolated molecules, 298.15 K, ±0.5 kcal/mol)**

{"radical": "CCC1=N[N]C(F)=C1", "anion": "CCc1cc(F)[n-]n1", "electron_affinity_kcal_per_mol": 68.1}